Computed tautomeric equilibria (isolated molecules, 298.15 K, from a machine-learned potential, ±0.4 kcal/mol)

tautomer A	tautomer B	ΔH (A to B) (kcal/mol)	ΔG (A to B) (kcal/mol)
[O-][N+](O)=C1CCN(O)C1	O=[N+]([O-])C1CCN(O)C1	-11.8	-11.7